Bond lengths and angles (calculated, gas phase, atoms numbered as in the SMILES, hydrogens last)

CS[C@H]1CC[C@@H](C(C)=O)C1:

bond: length (Å)
- C1-S2: 1.800
- S2-C3: 1.816
- C3-C4: 1.528
- C4-C5: 1.538
- C5-C6: 1.552
- C6-C7: 1.524
- C7-C8: 1.508
- C7=O9: 1.213
- C6-C10: 1.533
- C10-C3: 1.526
- C1-H11: 1.087
- C1-H12: 1.088
- C1-H13: 1.087
- C3-H14: 1.090
- C4-H15: 1.091
- C4-H16: 1.089
- C5-H17: 1.088
- C5-H18: 1.087
- C6-H19: 1.094
- C8-H20: 1.086
- C8-H21: 1.090
- C8-H22: 1.089
- C10-H23: 1.087
- C10-H24: 1.092

angle: value (degrees)
- C1-S2-C3: 101.3
- S2-C3-C4: 106.8
- S2-C3-C10: 113.3
- C4-C3-C10: 102.0
- C3-C4-C5: 104.1
- C4-C5-C6: 105.4
- C5-C6-C7: 115.1
- C5-C6-C10: 105.6
- C7-C6-C10: 111.8
- C6-C7-C8: 118.0
- C6-C7-O9: 121.2
- C8-C7-O9: 120.7
- C6-C10-C3: 104.0

CS[C@H]1CC[C@H](C(F)F)C1:

bond: length (Å)
- C1-S2: 1.799
- S2-C3: 1.816
- C3-C4: 1.528
- C4-C5: 1.533
- C5-C6: 1.548
- C6-C7: 1.503
- C7-F8: 1.362
- C7-F9: 1.365
- C6-C10: 1.541
- C10-C3: 1.528
- C1-H11: 1.087
- C1-H12: 1.088
- C1-H13: 1.087
- C3-H14: 1.090
- C4-H15: 1.089
- C4-H16: 1.091
- C5-H17: 1.089
- C5-H18: 1.088
- C6-H19: 1.089
- C7-H20: 1.090
- C10-H21: 1.092
- C10-H22: 1.087

angle: value (degrees)
- C1-S2-C3: 100.1
- S2-C3-C4: 108.2
- S2-C3-C10: 113.1
- C4-C3-C10: 102.4
- C3-C4-C5: 104.0
- C4-C5-C6: 105.1
- C5-C6-C7: 111.8
- C5-C6-C10: 106.1
- C7-C6-C10: 112.0
- C6-C7-F8: 110.5
- C6-C7-F9: 110.7
- F8-C7-F9: 106.5
- C6-C10-C3: 104.8

CS[C@H]1CC[C@@H](C(F)F)C1:

bond: length (Å)
- C1-S2: 1.799
- S2-C3: 1.815
- C3-C4: 1.528
- C4-C5: 1.527
- C5-C6: 1.542
- C6-C7: 1.503
- C7-F8: 1.362
- C7-F9: 1.363
- C6-C10: 1.546
- C10-C3: 1.534
- C1-H11: 1.087
- C1-H12: 1.087
- C1-H13: 1.088
- C3-H14: 1.090
- C4-H15: 1.088
- C4-H16: 1.093
- C5-H17: 1.090
- C5-H18: 1.087
- C6-H19: 1.090
- C7-H20: 1.091
- C10-H21: 1.089
- C10-H22: 1.090

angle: value (degrees)
- C1-S2-C3: 100.5
- S2-C3-C4: 113.4
- S2-C3-C10: 107.9
- C4-C3-C10: 102.8
- C3-C4-C5: 103.9
- C4-C5-C6: 104.7
- C5-C6-C7: 111.2
- C5-C6-C10: 106.0
- C7-C6-C10: 112.0
- C6-C7-F8: 110.0
- C6-C7-F9: 110.5
- F8-C7-F9: 106.6
- C6-C10-C3: 105.9

CS[C@H]1CC[C@@H](C2CC2)C1:

bond: length (Å)
- C1-S2: 1.800
- S2-C3: 1.802
- C3-C4: 1.540
- C4-C5: 1.545
- C5-C6: 1.538
- C6-C7: 1.501
- C7-C8: 1.501
- C8-C9: 1.506
- C6-C10: 1.529
- C10-C3: 1.525
- C9-C7: 1.502
- C1-H11: 1.087
- C1-H12: 1.089
- C1-H13: 1.087
- C3-H14: 1.093
- C4-H15: 1.088
- C4-H16: 1.091
- C5-H17: 1.089
- C5-H18: 1.091
- C6-H19: 1.096
- C7-H20: 1.084
- C8-H21: 1.080
- C8-H22: 1.079
- C9-H23: 1.079
- C9-H24: 1.080
- C10-H25: 1.090
- C10-H26: 1.094

angle: value (degrees)
- C1-S2-C3: 99.8
- S2-C3-C4: 110.1
- S2-C3-C10: 116.3
- C4-C3-C10: 104.1
- C3-C4-C5: 105.5
- C4-C5-C6: 106.0
- C5-C6-C7: 114.1
- C5-C6-C10: 103.1
- C7-C6-C10: 114.6
- C6-C7-C8: 119.7
- C6-C7-C9: 119.6
- C8-C7-C9: 60.2
- C7-C8-C9: 59.9
- C8-C9-C7: 59.9

CS[C@H]1CC[C@@H](CC(C)=O)C1:

bond: length (Å)
- C1-S2: 1.799
- S2-C3: 1.811
- C3-C4: 1.540
- C4-C5: 1.524
- C5-C6: 1.527
- C6-C7: 1.515
- C7-C8: 1.514
- C8-C9: 1.508
- C8=O10: 1.212
- C6-C11: 1.535
- C11-C3: 1.548
- C1-H12: 1.088
- C1-H13: 1.087
- C1-H14: 1.089
- C3-H15: 1.090
- C4-H16: 1.093
- C4-H17: 1.089
- C5-H18: 1.094
- C5-H19: 1.090
- C6-H20: 1.093
- C7-H21: 1.095
- C7-H22: 1.096
- C9-H23: 1.090
- C9-H24: 1.085
- C9-H25: 1.091
- C11-H26: 1.087
- C11-H27: 1.095

angle: value (degrees)
- C1-S2-C3: 100.0
- S2-C3-C4: 113.0
- S2-C3-C11: 108.0
- C4-C3-C11: 105.4
- C3-C4-C5: 104.0
- C4-C5-C6: 102.6
- C5-C6-C7: 114.1
- C5-C6-C11: 103.0
- C7-C6-C11: 113.8
- C6-C7-C8: 114.1
- C7-C8-C9: 116.2
- C7-C8-O10: 122.0
- C9-C8-O10: 121.8
- C6-C11-C3: 105.9

CS[C@H]1CC[C@@H](CCO)C1:

bond: length (Å)
- C1-S2: 1.801
- S2-C3: 1.802
- C3-C4: 1.533
- C4-C5: 1.545
- C5-C6: 1.544
- C6-C7: 1.521
- C7-C8: 1.513
- C8-O9: 1.424
- C6-C10: 1.530
- C10-C3: 1.525
- C1-H11: 1.087
- C1-H12: 1.089
- C1-H13: 1.087
- C3-H14: 1.094
- C4-H15: 1.092
- C4-H16: 1.088
- C5-H17: 1.089
- C5-H18: 1.091
- C6-H19: 1.092
- C7-H20: 1.094
- C7-H21: 1.092
- C8-H22: 1.093
- C8-H23: 1.094
- O9-H24: 0.958
- C10-H25: 1.090
- C10-H26: 1.095

angle: value (degrees)
- C1-S2-C3: 99.8
- S2-C3-C4: 110.3
- S2-C3-C10: 116.2
- C4-C3-C10: 103.4
- C3-C4-C5: 105.1
- C4-C5-C6: 106.4
- C5-C6-C7: 113.0
- C5-C6-C10: 103.9
- C7-C6-C10: 114.6
- C6-C7-C8: 113.8
- C7-C8-O9: 108.2
- C6-C10-C3: 102.7